A molecule relaxed and distorted: calculated positions (bohr); atoms in the order of the SMILES, hydrogens last

**CS(=O)(=O)CCc1ccccc1**

Relaxed:
atom x y z
C1 -1.319 0.158 -4.019
S2 -3.636 -1.662 -2.452
O3 -2.645 -4.160 -2.073
O4 -5.970 -1.316 -3.788
C5 -4.031 -0.224 0.576
C6 -2.090 -1.023 2.553
C7 0.555 -0.146 1.984
C8 2.409 -1.862 1.242
C9 4.825 -1.033 0.615
C10 5.413 1.524 0.726
C11 3.578 3.251 1.481
C12 1.169 2.415 2.110
H13 -1.996 2.089 -4.193
H14 0.458 0.066 -2.996
H15 -1.138 -0.702 -5.878
H16 -5.928 -0.821 1.110
H17 -4.069 1.814 0.269
H18 -2.126 -3.076 2.712
H19 -2.707 -0.248 4.363
H20 1.936 -3.845 1.108
H21 6.243 -2.384 0.038
H22 7.287 2.170 0.235
H23 4.027 5.241 1.585
H24 -0.248 3.769 2.704

0.0105 hartree higher:
atom x y z
C1 -1.319 0.158 -4.019
S2 -3.636 -1.662 -2.452
O3 -2.645 -4.160 -2.073
O4 -5.970 -1.316 -3.788
C5 -4.031 -0.224 0.576
C6 -2.090 -1.023 2.553
C7 0.555 -0.146 1.984
C8 2.409 -1.862 1.242
C9 4.825 -1.033 0.615
C10 5.413 1.524 0.726
C11 3.578 3.251 1.481
C12 1.054 2.523 2.156
H13 -1.996 2.089 -4.193
H14 0.458 0.066 -2.996
H15 -1.138 -0.702 -5.878
H16 -5.928 -0.821 1.110
H17 -4.069 1.814 0.269
H18 -2.126 -3.076 2.712
H19 -2.707 -0.248 4.363
H20 1.936 -3.845 1.108
H21 6.243 -2.384 0.038
H22 7.287 2.170 0.235
H23 4.027 5.241 1.585
H24 -0.248 3.769 2.704